# Bond lengths and angles (calculated, gas phase, atoms numbered as in the SMILES, hydrogens last)

## C#C[C@@]12CCCC[C@H]1CC[C@@H]2NS(=O)(=O)c1cocn1

bond	length (Å)
C1#C2	1.207
C2-C3	1.470
C3-C4	1.528
C4-C5	1.530
C5-C6	1.529
C6-C7	1.531
C7-C8	1.516
C8-C9	1.528
C9-C10	1.551
C10-C11	1.544
C11-N12	1.468
N12-S13	1.619
S13=O14	1.425
S13=O15	1.422
S13-C16	1.750
C16:C17	1.350
C17:O18	1.361
O18:C19	1.354
C19:N20	1.288
C8-C3	1.540
N20:C16	1.389
C11-C3	1.547

angle	value (degrees)
C1-C2-C3	178.6
C2-C3-C4	110.0
C2-C3-C8	110.6
C2-C3-C11	106.7
C4-C3-C8	110.2
C4-C3-C11	118.1
C8-C3-C11	100.8
C3-C4-C5	109.6
C4-C5-C6	112.3
C5-C6-C7	112.2
C6-C7-C8	109.2
C7-C8-C9	119.1
C7-C8-C3	112.1
C9-C8-C3	103.6

## C#C[C@@]12CCCC[C@H]1CC[C@H]2NS(=O)(=O)c1cocn1

bond	length (Å)
C1#C2	1.207
C2-C3	1.470
C3-C4	1.527
C4-C5	1.530
C5-C6	1.530
C6-C7	1.531
C7-C8	1.515
C8-C9	1.528
C9-C10	1.548
C10-C11	1.549
C11-N12	1.455
N12-S13	1.614
S13=O14	1.426
S13=O15	1.421
S13-C16	1.750
C16:C17	1.350
C17:O18	1.362
O18:C19	1.354
C19:N20	1.288
C8-C3	1.537
N20:C16	1.389
C11-C3	1.538

angle	value (degrees)
C1-C2-C3	177.0
C2-C3-C4	110.4
C2-C3-C8	110.9
C2-C3-C11	108.3
C4-C3-C8	110.2
C4-C3-C11	116.7
C8-C3-C11	100.1
C3-C4-C5	109.7
C4-C5-C6	112.3
C5-C6-C7	112.3
C6-C7-C8	109.2
C7-C8-C9	119.5
C7-C8-C3	111.8
C9-C8-C3	103.6

## Clc1nc(-c2ccccc2)c[nH]1

bond	length (Å)
Cl1-C2	1.703
C2:N3	1.299
N3:C4	1.386
C4-C5	1.464
C5:C6	1.396
C6:C7	1.390
C7:C8	1.390
C8:C9	1.392
C9:C10	1.388
C4:C11	1.371
C11:N12	1.377
N12:C2	1.354
C10:C5	1.397

angle	value (degrees)
Cl1-C2-N3	126.1
Cl1-C2-N12	120.8
N3-C2-N12	113.1
C2-N3-C4	104.9
N3-C4-C5	121.1
N3-C4-C11	109.9
C5-C4-C11	129.0
C4-C5-C6	119.9
C4-C5-C10	121.1
C6-C5-C10	119.0
C5-C6-C7	120.3
C6-C7-C8	120.4
C7-C8-C9	119.5
C8-C9-C10	120.2